Bond dissociation enthalpies of COCCC(C)C(N)=O (calculated, gas phase, 298.15 K, ±0.5 kcal/mol)

bond	radicals formed	bond dissociation enthalpy (kcal/mol)
C-O	[CH3] + CC(CC[O])C(N)=O	84.4
C-O	C[O] + [CH2]CC(C)C(N)=O	87.8
C-C	[CH2]OC + [CH2]C(C)C(N)=O	89.1
C-C	[CH2]COC + C[CH]C(N)=O	85.1
C-C	COCC[CH]C(N)=O + [CH3]	84.8
C-C	C[CH]CCOC + N[C]=O	87.7
C-N	COCCC(C)[C]=O + [NH2]	99.7
C-H	[CH2]OCCC(C)C(N)=O + [H]	96.4
C-H	CO[CH]CC(C)C(N)=O + [H]	95.6
C-H	COC[CH]C(C)C(N)=O + [H]	98.9
C-H	COCC[C](C)C(N)=O + [H]	91.4
C-H	[CH2]C(CCOC)C(N)=O + [H]	102.2
N-H	COCCC(C)C([NH])=O + [H]	112.6